## Conformers of CSC[C@@H](F)Cl, calculated (gas phase, atoms numbered as in the SMILES, hydrogens last, ±0.1 kcal/mol)

conformer: shape | relative energy (kcal/mol)
- 1: C1-S2-C3-C4 -80°; S2-C3-C4-F5 66° | 0.00
- 2: C1-S2-C3-C4 80°; S2-C3-C4-F5 68° | 1.22
- 3: C1-S2-C3-C4 -78°; S2-C3-C4-F5 170° | 1.64
- 4: C1-S2-C3-C4 163°; S2-C3-C4-F5 63° | 2.15
- 5: C1-S2-C3-C4 -158°; S2-C3-C4-F5 177° | 2.29